## Proton affinities (calculated, isolated molecules, 298.15 K, from a machine-learned potential, ±3 kJ/mol)

### CCC#CC1CNCC(CO)C1C#N

| ion formed | atom | proton affinity (kJ/mol) |
| --- | --- | --- |
| CCC#CC1C[NH2+]CC(CO)C1C#N | N | 951 |
| CCC#CC1CNCC(CO)C1C#[NH+] | N | 830 |

### CCC(=Cc1ccccc1NC(=O)c1ncno1)CC

| ion formed | atom | proton affinity (kJ/mol) |
| --- | --- | --- |
| CCC(=Cc1ccccc1NC(=[OH+])c1ncno1)CC | O | 875 |
| CCC(=Cc1ccccc1NC(=O)c1[nH+]cno1)CC | N | 861 |
| CCC(=Cc1ccccc1NC(=O)c1nc[nH+]o1)CC | N | 812 |